Calculated dissociation curves (gas phase, molecules kept rigid in the shapes that they have in contact, zero with the same shapes far apart, from a machine-learned potential, ±0.004 eV):

COCP and fluoroform (FC(F)F), O···C:

distance (Å): interaction energy (eV)
2.63: -0.069
2.83: -0.173
3.03: -0.196
3.23: -0.184
3.43: -0.160
3.73: -0.122
4.03: -0.090
4.53: -0.055
5.03: -0.034
6.03: -0.015
7.03: -0.008
9.03: -0.003

COCC#N and dimethyl sulfide (CSC), C···S:

3.01: -0.106
3.21: -0.171
3.41: -0.186
3.61: -0.177
3.81: -0.158
4.11: -0.126
4.41: -0.098
4.91: -0.064
5.41: -0.043
6.41: -0.021
7.41: -0.012
9.41: -0.005

guanidinium (NC(N)=[NH2+]) and carbon dioxide (O=C=O), H···O:

1.75: -0.214
1.95: -0.311
2.15: -0.333
2.35: -0.321
2.55: -0.294
2.85: -0.247
3.15: -0.203
3.65: -0.145
4.15: -0.105
5.15: -0.059
6.15: -0.037
8.15: -0.018

dimethyl sulfide (CSC) and acetylene (C#C), S···H:

2.27: -0.063
2.47: -0.132
2.67: -0.148
2.87: -0.139
3.07: -0.122
3.37: -0.092
3.67: -0.068
4.17: -0.040
4.67: -0.025
5.67: -0.010
6.67: -0.005
8.67: -0.001

C1=COC=CC1 and methanethiol (CS), C···S:

3.22: -0.063
3.42: -0.129
3.62: -0.143
3.82: -0.135
4.02: -0.118
4.32: -0.091
4.62: -0.067
5.12: -0.040
5.62: -0.024
6.62: -0.010
7.62: -0.006
9.62: -0.002

O[C@@H]1CSCS1 and tetrahydrofuran (C1CCOC1), H···O:

1.42: -0.053
1.62: -0.288
1.82: -0.337
2.02: -0.313
2.22: -0.264
2.52: -0.190
2.82: -0.132
3.32: -0.071
3.82: -0.039
4.82: -0.015
5.82: -0.007
7.82: -0.002